**Isomers, calculated (isolated molecules, 298.15 K)**

**C12H12F3N (±0.7 kcal/mol)**

isomer: ΔH relative to the lowest isomer listed (kcal/mol)
CN(C)C1=C[C@H]1c1ccc(C(F)(F)F)cc1: 71.1
C=CN[C@H](C=C)c1ccc(C(F)(F)F)cc1: 41.1
Nc1ccc(/C(=C/C(F)(F)F)C2CC2)cc1: 39.2
C=C(/C=C/CN)c1ccc(C(F)(F)F)cc1: 35.1
C=C(C)C(=N)Cc1ccc(C(F)(F)F)cc1: 25.6
CC(C)c1cc2cccc(C(F)(F)F)c2[nH]1: 0.0

**C5H10N2O4 (±0.5 kcal/mol)**

COC/N=C(\C[N+](=O)[O-])OC: 112.5
CC(=O)O[C@H](NCN)C(=O)O: 8.2
N[C@H](CO)C(=O)NCC(=O)O: 1.9
NC(=O)[C@H](NCCO)C(=O)O: 0.0

**C4H4FNO4 (±0.2 kcal/mol)**

O=C1O[C@H](F)C[C@@H]1[N+](=O)[O-]: 2.4
O=C1O[C@H](F)C[C@H]1[N+](=O)[O-]: 0.0

**C7H13OP (±0.19 kcal/mol)**

C=C(C)[C@H]1O[C@H]1P(C)C: 1.7
C=C(C)[C@H]1O[C@@H]1P(C)C: 0.0